# Enthalpies of homolysis, computed (gas phase, 298.15 K, some bonds left out, machine-learned potential, ±0.5 kcal/mol)

## CC(=O)NC1CCCC(F)N1

bond	radicals formed	enthalpy of homolysis (kcal/mol)
C-F	CC(=O)NC1CCC[CH]N1 + [F]	114.5
N-H	CC(=O)[N]C1CCCC(F)N1 + [H]	107.8
C-H	CC(=O)NC1C[CH]CC(F)N1 + [H]	99.9
C-H	CC(=O)NC1[CH]CCC(F)N1 + [H]	99.8
C-H	CC(=O)NC1CC[CH]C(F)N1 + [H]	98.7
N-H	CC(=O)NC1CCCC(F)[N]1 + [H]	97.9
C-H	CC(=O)NC1CCC[C](F)N1 + [H]	97.7
C-H	[CH2]C(=O)NC1CCCC(F)N1 + [H]	96.7
C-N	C[C]=O + [NH]C1CCCC(F)N1	96.1
C-H	CC(=O)N[C]1CCCC(F)N1 + [H]	93.6
C-N	CC([NH])=O + FC1CCC[CH]N1	92.7
C-C	[CH3] + O=[C]NC1CCCC(F)N1	88.1

## CN(C)C1CCCC(C(N)=O)O1

bond	radicals formed	enthalpy of homolysis (kcal/mol)
N-H	CN(C)C1CCCC(C([NH])=O)O1 + [H]	116.0
C-N	CN(C)C1CCCC([C]=O)O1 + [NH2]	102.4
C-H	CN(C)C1CC[CH]C(C(N)=O)O1 + [H]	100.6
C-H	CN(C)C1[CH]CCC(C(N)=O)O1 + [H]	99.8
C-H	CN(C)C1C[CH]CC(C(N)=O)O1 + [H]	99.3
C-H	[CH2]N(C)C1CCCC(C(N)=O)O1 + [H]	93.4
C-H	CN(C)[C]1CCCC(C(N)=O)O1 + [H]	93.4
C-C	CN(C)C1CCC[CH]O1 + N[C]=O	86.3
C-N	C[N]C + NC(=O)C1CCC[CH]O1	81.7
C-N	[CH3] + C[N]C1CCCC(C(N)=O)O1	80.6

## COC1C=CC1

bond	radicals formed	enthalpy of homolysis (kcal/mol)
C-H	COC1[C]=CC1 + [H]	111.7
C-H	COC1C=[C]C1 + [H]	111.6
C-H	[CH2]OC1C=CC1 + [H]	96.2
C-H	COC1[CH]C=C1 + [H]	91.4
C-H	CO[C]1C=CC1 + [H]	86.4
C-O	[CH3] + [O]C1C=CC1	82.6
C-O	C[O] + [CH]1C=CC1	78.0